Calculated positions (Å) and forces (eV/Å, ±0.009), distorted molecules. Atoms in the order of the SMILES, hydrogens last

CC(C)(C)/C=C\[C@@H](C=O)[N+](=O)[O-]

Energy above the relaxed shape: 0.35 eV

25
positions, forces
C 1.27 0.84 0.66 -1.98 0.42 -0.82
C 0.99 -0.67 0.61 0.38 0.70 -0.82
C 1.14 -1.27 1.99 -0.90 -0.53 0.57
C 2.05 -1.28 -0.32 0.87 -0.69 0.56
C -0.35 -1.07 0.04 0.56 -1.14 0.82
C -1.37 -0.40 -0.46 -1.15 -0.01 -0.32
C -1.54 1.07 -0.72 0.29 -0.08 -0.47
C -1.19 1.36 -2.21 -4.70 -1.56 0.46
O -0.15 1.71 -2.59 2.71 0.91 -0.68
N -2.96 1.49 -0.41 1.57 -0.75 -1.09
O -3.80 0.96 -1.12 -0.61 0.24 0.31
O -3.11 2.32 0.45 -0.56 0.28 0.31
H 0.58 1.35 1.35 0.14 -0.21 -0.18
H 1.17 1.36 -0.34 0.29 -0.73 0.97
H 2.23 0.99 1.05 1.45 0.26 0.37
H 0.97 -2.36 2.01 0.15 0.44 -0.17
H 0.42 -0.84 2.70 0.02 0.01 -0.18
H 2.12 -1.08 2.42 0.52 0.09 -0.05
H 1.92 -2.37 -0.38 0.03 0.21 -0.10
H 2.04 -0.86 -1.31 -0.25 0.19 -0.42
H 3.07 -1.11 0.08 -0.59 -0.05 -0.05
H -0.50 -2.17 0.10 0.07 0.85 -0.11
H -2.24 -1.00 -0.75 0.18 0.33 -0.13
H -0.90 1.68 -0.14 0.41 0.50 0.78
H -2.10 1.13 -2.88 1.09 0.35 0.44

Bond to hydrogen, length, relaxed length, force on H away from its neighbour:
C1–H13 1.10 1.10 -0.30
C1–H14 1.13 1.08 -1.22
C1–H15 1.05 1.09 1.50
C3–H16 1.10 1.09 -0.46
C3–H17 1.10 1.09 -0.13
C3–H18 1.09 1.10 0.46
C4–H19 1.10 1.09 -0.21
C4–H20 1.08 1.09 0.46
C4–H21 1.11 1.09 -0.57
C5–H22 1.11 1.09 -0.86
C6–H23 1.10 1.08 -0.29
C7–H24 1.06 1.08 0.96
C8–H25 1.15 1.10 -1.19

[N-]=[N+]=CC(=O)Cc1ccco1

Energy above the relaxed shape: 7.46 eV

17
positions, forces
N -1.62 -3.56 -1.87 3.13 8.07 2.08
N -1.19 -2.40 -1.56 -3.75 -9.06 -2.76
C -0.89 -1.33 -0.94 -2.86 -5.69 5.52
C -0.87 -1.73 0.70 3.01 11.58 -4.73
O -1.24 -2.64 1.19 -2.92 -8.44 3.25
C -0.49 -0.43 1.56 -2.52 3.13 -4.78
C 0.17 0.75 0.62 4.63 -18.68 7.48
C 0.03 1.88 0.39 -4.15 15.64 -6.94
C 1.09 2.43 -0.61 -2.31 -11.73 9.85
C 1.96 1.46 -0.27 6.43 -2.99 -2.62
O 1.62 0.24 0.42 -2.90 5.42 -1.91
H -0.40 -0.68 -1.44 3.32 4.82 -2.72
H -1.47 0.21 1.67 1.12 -2.07 0.94
H 0.04 -0.80 2.39 0.66 0.48 1.19
H -0.94 2.39 0.31 0.23 -0.23 0.88
H 1.35 3.12 -1.12 2.17 9.10 -5.92
H 3.13 1.31 -0.70 -3.28 0.64 1.19

Bond to hydrogen, length, relaxed length, force on H away from its neighbour:
C3–H12 0.96 1.07 6.41
C6–H13 1.18 1.09 -1.97
C6–H14 1.05 1.10 1.10
C8–H15 1.10 1.08 -0.37
C9–H16 0.90 1.08 11.00
C10–H17 1.26 1.07 -3.54

C=C(C)/C=C(\C)c1ccccc1

Energy above the relaxed shape: 3.70 eV

26
positions, forces
C -2.64 -1.25 1.71 -0.03 -0.06 0.06
C -2.27 -1.24 0.42 -0.13 0.24 0.00
C -2.99 -2.05 -0.61 0.01 -0.03 -0.02
C -1.16 -0.42 -0.09 -1.88 -0.89 0.64
C 0.04 -0.20 0.46 -4.33 -3.62 1.28
C 0.48 -0.80 1.77 0.44 0.28 -0.15
C 0.76 0.43 -0.45 8.98 7.11 7.75
C 1.91 1.47 0.51 -0.94 -0.85 -1.95
C 2.82 2.30 -0.13 -1.20 -1.06 1.60
C 2.88 2.35 -1.51 -0.57 -0.54 -1.67
C 2.02 1.54 -2.26 1.48 1.50 0.44
C 1.11 0.71 -1.63 -1.69 -1.78 -6.30
H -3.47 -1.87 2.03 0.02 0.00 0.01
H -2.16 -0.63 2.45 -0.01 0.02 0.01
H -2.31 -2.76 -1.09 -0.01 0.01 0.00
H -3.82 -2.61 -0.18 0.01 0.01 0.00
H -3.38 -1.40 -1.40 0.00 0.01 -0.01
H -1.36 0.05 -1.05 -0.01 -0.15 -0.04
H 0.36 -0.09 2.60 -0.01 0.01 -0.07
H -0.10 -1.68 2.01 -0.04 0.04 -0.12
H 1.54 -1.06 1.73 0.01 0.02 0.00
H 1.87 1.45 1.59 -0.12 -0.09 0.06
H 3.48 2.92 0.47 0.05 0.02 0.07
H 3.59 2.99 -2.01 -0.01 -0.03 -0.04
H 2.08 1.55 -3.34 -0.08 -0.07 0.12
H 0.47 0.07 -2.22 0.08 -0.09 -1.68

Bond to hydrogen, length, relaxed length, force on H away from its neighbour:
C1–H13 1.08 1.08 -0.01
C1–H14 1.08 1.08 0.01
C3–H15 1.09 1.09 -0.01
C3–H16 1.09 1.09 -0.01
C3–H17 1.09 1.09 0.01
C4–H18 1.09 1.09 -0.03
C6–H19 1.10 1.10 -0.05
C6–H20 1.08 1.08 -0.04
C6–H21 1.09 1.09 0.00
C8–H22 1.08 1.08 0.07
C9–H23 1.09 1.09 0.08
C10–H24 1.08 1.08 -0.01
C11–H25 1.08 1.08 -0.12
C12–H26 1.08 1.08 0.92